Computed electron affinities of radicals (isolated molecules, 298.15 K, from a machine-learned potential, ±1.9 kJ/mol):

| radical | anion | electron affinity (kJ/mol) |
| --- | --- | --- |
| CC[CH]C(=O)CBr | CC[CH-]C(=O)CBr | 204 |
| CCCC(=O)[CH]Br | CCCC(=O)[CH-]Br | 210 |
| CCN(C)C(=O)[CH]OC | CCN(C)C(=O)[CH-]OC | 120 |
| CC1(C([O])=O)CCSC1 | CC1(C(=O)[O-])CCSC1 | 355 |
| [C]#CCc1ccncn1 | [C-]#CCc1ccncn1 | 323 |
| N#C[CH]CCCBr | N#C[CH-]CCCBr | 162 |
| [O]CCC1CSCO1 | [O-]CCC1CSCO1 | 215 |